## Computed enthalpies of isomers (gas phase, 298.15 K)

### C8H9NO2 (±0.9 kJ/mol)

{"isomer": "C=C[C@H](CC#N)O/C=C/C=O", "enthalpy_above_the_lowest_of_these_kj_per_mol": 0}
{"isomer": "C=C[C@H](CC#N)O/C=C\\C=O", "enthalpy_above_the_lowest_of_these_kj_per_mol": 7}

### C8H13N5O2S (±1.1 kJ/mol)

{"isomer": "C=C(N)[C@H](c1nnsn1)N(C=O)[C@@H](C)CO", "enthalpy_above_the_lowest_of_these_kj_per_mol": 0}
{"isomer": "C=C(N)[C@H](c1nnsn1)N(C=O)[C@H](C)CO", "enthalpy_above_the_lowest_of_these_kj_per_mol": 2}

### C8H17NO2Si (±0.9 kJ/mol)

{"isomer": "CC(=O)C/C(C[Si](C)(C)C)=N\\O", "enthalpy_above_the_lowest_of_these_kj_per_mol": 3}
{"isomer": "CC(=O)C/C(C[Si](C)(C)C)=N/O", "enthalpy_above_the_lowest_of_these_kj_per_mol": 0}

### C15H21N3O3S (±1.3 kJ/mol)

{"isomer": "CCO[C@H]1C[C@H]2[C@@H](C1)SCCC[C@@H]2OC(=O)c1cncnn1", "enthalpy_above_the_lowest_of_these_kj_per_mol": 0}
{"isomer": "CCO[C@H]1C[C@@H]2[C@H](OC(=O)c3cncnn3)CCCS[C@H]2C1", "enthalpy_above_the_lowest_of_these_kj_per_mol": 13}
{"isomer": "CCO[C@H]1C[C@H]2[C@H](OC(=O)c3cncnn3)CCCS[C@@H]2C1", "enthalpy_above_the_lowest_of_these_kj_per_mol": 14}
{"isomer": "CCO[C@H]1C[C@H]2[C@@H](OC(=O)c3cncnn3)CCCS[C@H]2C1", "enthalpy_above_the_lowest_of_these_kj_per_mol": 17}

### C14H28FN5O2 (±1.3 kJ/mol)

{"isomer": "CN[C@H]1[C@H](F)[C@@]1(NC[C@@H]1CCNC[C@H]1OC)N(CN)C(C)=O", "enthalpy_above_the_lowest_of_these_kj_per_mol": 26}
{"isomer": "CN[C@H]1[C@@H](F)[C@]1(NC[C@H]1CCNC[C@H]1OC)N(CN)C(C)=O", "enthalpy_above_the_lowest_of_these_kj_per_mol": 11}
{"isomer": "CN[C@H]1[C@H](F)[C@]1(NC[C@H]1CCNC[C@H]1OC)N(CN)C(C)=O", "enthalpy_above_the_lowest_of_these_kj_per_mol": 0}
{"isomer": "CN[C@H]1[C@H](F)[C@@]1(NC[C@@H]1CCNC[C@@H]1OC)N(CN)C(C)=O", "enthalpy_above_the_lowest_of_these_kj_per_mol": 8}

### C14H16N5O4P (±4 kJ/mol)

{"isomer": "C[C@H](O)c1c(Oc2[nH]ncc2C(N)=O)c(P(C)C)nc2ncoc12", "enthalpy_above_the_lowest_of_these_kj_per_mol": 0}
{"isomer": "COC(=O)c1cccc([C@H](O)c2nc(C=O)nc([P@@](C)CN)n2)n1", "enthalpy_above_the_lowest_of_these_kj_per_mol": 6}

### C6H7BrO2 (±0.8 kJ/mol)

{"isomer": "CC(=O)/C=C/[C@H](Br)C=O", "enthalpy_above_the_lowest_of_these_kj_per_mol": 0}
{"isomer": "CC(=O)/C=C\\[C@H](Br)C=O", "enthalpy_above_the_lowest_of_these_kj_per_mol": 4}

### C15H24N4O (±1.3 kJ/mol)

{"isomer": "c1nnncc1O[C@H]1CC[C@@H]2CCCNCC[C@@H]2CC1", "enthalpy_above_the_lowest_of_these_kj_per_mol": 9}
{"isomer": "c1nnncc1O[C@H]1CC[C@@H]2CCCNCC[C@H]2CC1", "enthalpy_above_the_lowest_of_these_kj_per_mol": 9}
{"isomer": "c1nnncc1O[C@@H]1CC[C@@H]2CCCNCC[C@@H]2CC1", "enthalpy_above_the_lowest_of_these_kj_per_mol": 0}
{"isomer": "c1nnncc1O[C@H]1CC[C@H]2CCCNCC[C@@H]2CC1", "enthalpy_above_the_lowest_of_these_kj_per_mol": 10}